Computed bond lengths and angles (isolated molecules, atoms numbered as in the SMILES, hydrogens last):

**C#Cc1ncccc1-c1cccs1**

bond: length (Å)
C1#C2: 1.206
C2-C3: 1.436
C3:N4: 1.342
N4:C5: 1.330
C5:C6: 1.390
C6:C7: 1.383
C7:C8: 1.397
C8-C9: 1.466
C9:C10: 1.372
C10:C11: 1.419
C11:C12: 1.366
C12:S13: 1.708
C8:C3: 1.409
S13:C9: 1.726

angle: value (degrees)
C1-C2-C3: 178.2
C2-C3-N4: 115.1
C2-C3-C8: 121.7
N4-C3-C8: 123.2
C3-N4-C5: 118.1
N4-C5-C6: 123.4
C5-C6-C7: 118.3
C6-C7-C8: 120.0
C7-C8-C9: 120.1
C7-C8-C3: 116.9
C9-C8-C3: 123.0
C8-C9-C10: 129.5
C8-C9-S13: 119.9
C10-C9-S13: 110.6

**C#Cc1ncccc1C#CC**

bond: length (Å)
C1#C2: 1.206
C2-C3: 1.433
C3:N4: 1.340
N4:C5: 1.331
C5:C6: 1.391
C6:C7: 1.384
C7:C8: 1.396
C8-C9: 1.426
C9#C10: 1.208
C10-C11: 1.458
C8:C3: 1.409

angle: value (degrees)
C1-C2-C3: 179.2
C2-C3-N4: 116.8
C2-C3-C8: 120.0
N4-C3-C8: 123.2
C3-N4-C5: 117.8
N4-C5-C6: 123.7
C5-C6-C7: 118.5
C6-C7-C8: 119.3
C7-C8-C9: 120.9
C7-C8-C3: 117.6
C9-C8-C3: 121.4
C8-C9-C10: 179.4
C9-C10-C11: 179.7

**C#Cc1ncccc1CCl**

bond: length (Å)
C1#C2: 1.206
C2-C3: 1.435
C3:N4: 1.341
N4:C5: 1.331
C5:C6: 1.391
C6:C7: 1.385
C7:C8: 1.390
C8-C9: 1.492
C9-Cl10: 1.795
C8:C3: 1.403

angle: value (degrees)
C1-C2-C3: 178.3
C2-C3-N4: 116.6
C2-C3-C8: 120.1
N4-C3-C8: 123.3
C3-N4-C5: 117.5
N4-C5-C6: 123.7
C5-C6-C7: 118.3
C6-C7-C8: 119.4
C7-C8-C9: 120.8
C7-C8-C3: 117.7
C9-C8-C3: 121.5
C8-C9-Cl10: 110.9